# Conformers of Cc1cnnc2c1C[C@H](N(N)C(=O)O)C[C@@]2(Cl)[C@H](C)Cl (calculated, gas phase, atoms numbered as in the SMILES, hydrogens last, machine-learned potential, ±0.004 eV)

conformer: shape | ΔE (eV)
- 1: C8-C9-N10-N11 -24°; C9-N10-N11-H28 141°; C9-N10-C12-O13 175°; N10-C12-O14-H30 -179°; C15-C16-C18-C19 69° | 0.000
- 2: C8-C9-N10-N11 -56°; C9-N10-N11-H28 132°; C9-N10-C12-O13 163°; N10-C12-O14-H30 -179°; C15-C16-C18-C19 64° | 0.056
- 3: C8-C9-N10-N11 -57°; C9-N10-N11-H28 133°; C9-N10-C12-O13 -12°; N10-C12-O14-H30 179°; C15-C16-C18-C19 63° | 0.065
- 4: C8-C9-N10-N11 -62°; C9-N10-N11-H28 128°; C9-N10-C12-O13 -166°; N10-C12-O14-H30 178°; C15-C16-C18-C19 64° | 0.074